## Conformers, calculated (isolated molecules, atoms numbered as in the SMILES, hydrogens last, machine-learned potential, ±0.004 eV)

### C[Si](C)(C)O/C=C\B(O)O

conformer: shape, energy above the lowest (eV)
1: C1-Si2-O5-C6 -59°; Si2-O5-C6-C7 -178°; C6-C7-B8-O9 0°; C7-B8-O9-H22 0°; C7-B8-O10-H23 -180°, 0.000
2: C1-Si2-O5-C6 179°; Si2-O5-C6-C7 177°; C6-C7-B8-O9 0°; C7-B8-O9-H22 0°; C7-B8-O10-H23 0°, 0.101
3: C1-Si2-O5-C6 -59°; Si2-O5-C6-C7 -179°; C6-C7-B8-O9 1°; C7-B8-O9-H22 180°; C7-B8-O10-H23 0°, 0.239

### CN(CCCl)C(=O)CCC#N

1: C1-N2-C3-C4 97°; N2-C3-C4-Cl5 -62°; C1-N2-C6-O7 -175°; N2-C6-C8-C9 -178°; C6-C8-C9-C10 -179°, 0.000
2: C1-N2-C3-C4 106°; N2-C3-C4-Cl5 -63°; C1-N2-C6-O7 -180°; N2-C6-C8-C9 169°; C6-C8-C9-C10 -71°, 0.038
3: C1-N2-C3-C4 -62°; N2-C3-C4-Cl5 -60°; C1-N2-C6-O7 -4°; N2-C6-C8-C9 177°; C6-C8-C9-C10 -179°, 0.040
4: C1-N2-C3-C4 -102°; N2-C3-C4-Cl5 62°; C1-N2-C6-O7 -180°; N2-C6-C8-C9 -111°; C6-C8-C9-C10 68°, 0.046
5: C1-N2-C3-C4 -97°; N2-C3-C4-Cl5 175°; C1-N2-C6-O7 179°; N2-C6-C8-C9 -176°; C6-C8-C9-C10 -180°, 0.053

### CCc1ccc(CCc2ccsc2C(F)(F)F)nc1

1: C1-C2-C3-C4 81°; C5-C6-C7-C8 -113°; C6-C7-C8-C9 58°; C7-C8-C9-C10 -84°; S12-C13-C14-F15 -115°, 0.000
2: C1-C2-C3-C4 81°; C5-C6-C7-C8 -114°; C6-C7-C8-C9 60°; C7-C8-C9-C10 -83°; S12-C13-C14-F15 -115°, 0.000
3: C1-C2-C3-C4 -80°; C5-C6-C7-C8 -112°; C6-C7-C8-C9 59°; C7-C8-C9-C10 -85°; S12-C13-C14-F15 126°, 0.002
4: C1-C2-C3-C4 -75°; C5-C6-C7-C8 94°; C6-C7-C8-C9 -67°; C7-C8-C9-C10 -65°; S12-C13-C14-F15 -3°, 0.028

### COc1c(/N=C/Sc2cc(Br)nnn2)ccc2c1O[C@H](C(F)F)C2

1: C1-O2-C3-C4 -114°; C3-C4-N5-C6 -43°; N5-C6-S7-C8 177°; C6-S7-C8-C9 173°; O19-C20-C21-F22 174°, 0.000
2: C1-O2-C3-C4 -114°; C3-C4-N5-C6 -45°; N5-C6-S7-C8 173°; C6-S7-C8-C9 171°; O19-C20-C21-F22 -68°, 0.001
3: C1-O2-C3-C4 117°; C3-C4-N5-C6 45°; N5-C6-S7-C8 -175°; C6-S7-C8-C9 -173°; O19-C20-C21-F22 -70°, 0.005
4: C1-O2-C3-C4 -117°; C3-C4-N5-C6 -41°; N5-C6-S7-C8 179°; C6-S7-C8-C9 -178°; O19-C20-C21-F22 -68°, 0.007

### COc1c(/N=C\Sc2cc(Br)nnn2)ccc2c1O[C@H](C(F)F)C2

1: C1-O2-C3-C4 111°; C3-C4-N5-C6 74°; N5-C6-S7-C8 178°; C6-S7-C8-C9 -176°; O19-C20-C21-F22 173°, 0.000
2: C1-O2-C3-C4 -110°; C3-C4-N5-C6 -72°; N5-C6-S7-C8 -175°; C6-S7-C8-C9 -176°; O19-C20-C21-F22 174°, 0.003
3: C1-O2-C3-C4 87°; C3-C4-N5-C6 76°; N5-C6-S7-C8 179°; C6-S7-C8-C9 -177°; O19-C20-C21-F22 -70°, 0.004
4: C1-O2-C3-C4 -119°; C3-C4-N5-C6 -71°; N5-C6-S7-C8 -176°; C6-S7-C8-C9 -169°; O19-C20-C21-F22 61°, 0.013
5: C1-O2-C3-C4 -116°; C3-C4-N5-C6 -67°; N5-C6-S7-C8 -33°; C6-S7-C8-C9 120°; O19-C20-C21-F22 -68°, 0.033

### O=C(C[C@H]1CCC[C@H]2CCC[C@@H]2NC1)[C@H]1CCc2cc[nH]c21

1: O1-C2-C3-C4 45°; C2-C3-C4-C5 54°; O1-C2-C15-C16 147°, 0.000
2: O1-C2-C3-C4 53°; C2-C3-C4-C5 -70°; O1-C2-C15-C16 108°; hydrogen bond N21-H···N13 2.22 Å, 0.022
3: O1-C2-C3-C4 -29°; C2-C3-C4-C5 173°; O1-C2-C15-C16 -137°, 0.036
4: O1-C2-C3-C4 -82°; C2-C3-C4-C5 77°; O1-C2-C15-C16 -6°; hydrogen bond N21-H···N13 2.19 Å, 0.054
5: O1-C2-C3-C4 -15°; C2-C3-C4-C5 165°; O1-C2-C15-C16 -139°, 0.059